Conformers (computed, isolated molecules, atoms numbered as in the SMILES, hydrogens last, ±0.4 kJ/mol):

CC(=O)N[C@H]1CCSC1:

conformer,shape,ΔE (kJ/mol)
1,C1-C2-N4-C5 -177°; C2-N4-C5-C6 78°,0.0
2,C1-C2-N4-C5 -175°; C2-N4-C5-C6 78°,0.1
3,C1-C2-N4-C5 172°; C2-N4-C5-C6 161°,4.7
4,C1-C2-N4-C5 -176°; C2-N4-C5-C6 80°,7.5
5,C1-C2-N4-C5 178°; C2-N4-C5-C6 -59°,12.7

CC(=O)N[C@H]1CCSC[C@H]2CCC[C@@H]21:

conformer,shape,ΔE (kJ/mol)
1,C1-C2-N4-C5 -175°; C2-N4-C5-C6 82°,0.0
2,C1-C2-N4-C5 180°; C2-N4-C5-C6 -68°,2.2
3,C1-C2-N4-C5 -178°; C2-N4-C5-C6 80°,7.7
4,C1-C2-N4-C5 178°; C2-N4-C5-C6 78°,8.9
5,C1-C2-N4-C5 -179°; C2-N4-C5-C6 -64°,12.1

CC(=O)N[C@H]1CCSC[C@@H]2CCC[C@H]21:

conformer,shape,ΔE (kJ/mol)
1,C1-C2-N4-C5 -180°; C2-N4-C5-C6 119°,0.0
2,C1-C2-N4-C5 180°; C2-N4-C5-C6 87°,13.3
3,C1-C2-N4-C5 179°; C2-N4-C5-C6 -40°,14.1
4,C1-C2-N4-C5 178°; C2-N4-C5-C6 -53°,16.8

CC(=O)N[C@H]1CCSC[C@@H]2CCC[C@@H]21:

conformer,shape,ΔE (kJ/mol)
1,C1-C2-N4-C5 179°; C2-N4-C5-C6 78°,0.0
2,C1-C2-N4-C5 -180°; C2-N4-C5-C6 134°,1.7
3,C1-C2-N4-C5 -172°; C2-N4-C5-C6 78°,4.4
4,C1-C2-N4-C5 175°; C2-N4-C5-C6 131°,4.5
5,C1-C2-N4-C5 -179°; C2-N4-C5-C6 -61°,8.6

CC(=O)N[C@H]1CCc2cccnc2SC1:

conformer,shape,ΔE (kJ/mol)
1,C1-C2-N4-C5 -180°; C2-N4-C5-C6 158°,0.0
2,C1-C2-N4-C5 174°; C2-N4-C5-C6 161°,0.6
3,C1-C2-N4-C5 -175°; C2-N4-C5-C6 78°,1.8
4,C1-C2-N4-C5 -179°; C2-N4-C5-C6 -65°,5.9
5,C1-C2-N4-C5 -12°; C2-N4-C5-C6 151°,11.1

CC(=O)N[C@H]1CCc2ccnc(O[C@@H]3CCCSC3)c2C1:

conformer,shape,ΔE (kJ/mol)
1,C1-C2-N4-C5 -180°; C2-N4-C5-C6 78°; N11-C12-O13-C14 -1°; C12-O13-C14-C15 -158°; O13 on C14 equatorial,0.0
2,C1-C2-N4-C5 174°; C2-N4-C5-C6 157°; N11-C12-O13-C14 0°; C12-O13-C14-C15 -159°; O13 on C14 equatorial,4.0
3,C1-C2-N4-C5 178°; C2-N4-C5-C6 -60°; N11-C12-O13-C14 -1°; C12-O13-C14-C15 -82°; O13 on C14 equatorial,9.4
4,C1-C2-N4-C5 -12°; C2-N4-C5-C6 153°; N11-C12-O13-C14 -1°; C12-O13-C14-C15 -160°; O13 on C14 equatorial,12.8
5,C1-C2-N4-C5 -178°; C2-N4-C5-C6 74°; N11-C12-O13-C14 1°; C12-O13-C14-C15 -163°,21.4